**Bonds broken and formed (computed, gas phase, 298.15 K, bond dissociation enthalpies in kJ/mol, ±2 kJ/mol)**

BrN1CCC(c2ccccc2)CC1 + Cl → ClC1CCN(Br)CC1 + c1ccccc1
Broken: C-C in BrN1CCC(c2ccccc2)CC1 427.8, Cl-H in Cl 431.1
Formed: C-Cl in ClC1CCN(Br)CC1 357.6, C-H in c1ccccc1 471.0
ΔH = 858.9 - 828.6 = 30.3 kJ/mol

BrN1CCCCC1 + Cl → ClC1CCN(Br)CC1 + [H][H]
Broken: C-H in BrN1CCCCC1 416.1, Cl-H in Cl 431.1
Formed: C-Cl in ClC1CCN(Br)CC1 357.6, H-H in [H][H] 435.4
ΔH = 847.2 - 793.0 = 54.2 kJ/mol

C#CC1CCN(C(C)C)CC1 + OO → CC(C)N1CCC(O)CC1 + C#CO
Broken: C-C in C#CC1CCN(C(C)C)CC1 521.4, O-O in OO 209.5
Formed: C-O in CC(C)N1CCC(O)CC1 401.3, C-O in C#CO 512.3
ΔH = 730.9 - 913.6 = -182.7 kJ/mol

C#CC1CCN(C(F)(F)F)CC1 + OO → C#CO + OC1CCN(C(F)(F)F)CC1
Broken: C-C in C#CC1CCN(C(F)(F)F)CC1 520.2, O-O in OO 209.5
Formed: C-O in C#CO 512.3, C-O in OC1CCN(C(F)(F)F)CC1 400.7
ΔH = 729.7 - 913.0 = -183.3 kJ/mol

C#CC1CCN(C(N)=O)CC1 + F → C#CC1CCN(F)CC1 + NC=O
Broken: N-C in C#CC1CCN(C(N)=O)CC1 375.1, F-H in F 570.3
Formed: N-F in C#CC1CCN(F)CC1 297.4, C-H in NC=O 392.6
ΔH = 945.4 - 690.0 = 255.4 kJ/mol

C#CC1CCN(CN)CC1 + F → C#CF + NCN1CCCCC1
Broken: C-C in C#CC1CCN(CN)CC1 520.4, F-H in F 570.3
Formed: C-F in C#CF 542.4, C-H in NCN1CCCCC1 414.4
ΔH = 1090.7 - 956.8 = 133.9 kJ/mol